Acidities, calculated (gas phase, 298.15 K, ±2 kJ/mol)

C=CCCNC(=O)C(N)C1CC1

ion formed: atom | deprotonation enthalpy (kJ/mol)
C=CCC[N-]C(=O)C(N)C1CC1: N | 1491
C=CCCNC(=O)C([NH-])C1CC1: N | 1566
C=CCCNC(=O)[C-](N)C1CC1: C | 1574

C#CCOC(=N)Cc1ccco1

[C-]#CCOC(=N)Cc1ccco1: C | 1543